# Computed isomers (isolated molecules, 298.15 K)

## C7H15NS (±0.4 kcal/mol)

{"isomer": "CS[C@@H]1CCC[C@@H]1CN", "relative_enthalpy_kcal_per_mol": 0.0}
{"isomer": "CN[C@@H]1CCSC[C@H]1C", "relative_enthalpy_kcal_per_mol": 0.3}
{"isomer": "CN(C)[C@@H]1CCCCS1", "relative_enthalpy_kcal_per_mol": 5.5}
{"isomer": "CSC/N=C/CC(C)C", "relative_enthalpy_kcal_per_mol": 10.0}

## C14H20N4O (±0.3 kcal/mol)

{"isomer": "O=C(N[C@@H]1CCC[C@H]2CCC[C@H]2N1)c1cnccn1", "relative_enthalpy_kcal_per_mol": 0.0}
{"isomer": "O=C(N[C@@H]1CCC[C@@H]2CCC[C@@H]2N1)c1cnccn1", "relative_enthalpy_kcal_per_mol": 0.9}
{"isomer": "O=C(N[C@@H]1CCC[C@H]2CCC[C@@H]2N1)c1cnccn1", "relative_enthalpy_kcal_per_mol": 1.3}
{"isomer": "O=C(N[C@@H]1CCC[C@@H]2CCC[C@H]2N1)c1cnccn1", "relative_enthalpy_kcal_per_mol": 1.7}

## C6H9ClO (±0.18 kcal/mol)

{"isomer": "C=C(C)[C@@H](O)/C=C/Cl", "relative_enthalpy_kcal_per_mol": 0.0}
{"isomer": "C=C(C)[C@@H](O)/C=C\\Cl", "relative_enthalpy_kcal_per_mol": 0.1}

## C12H11N (±0.2 kcal/mol)

{"isomer": "Cc1ccc(/C=C/C=C\\C#N)cc1", "relative_enthalpy_kcal_per_mol": 0.0}
{"isomer": "Cc1ccc(/C=C/C=C/C#N)cc1", "relative_enthalpy_kcal_per_mol": 0.5}
{"isomer": "Cc1ccc(/C=C\\C=C\\C#N)cc1", "relative_enthalpy_kcal_per_mol": 3.1}
{"isomer": "Cc1ccc(/C=C\\C=C/C#N)cc1", "relative_enthalpy_kcal_per_mol": 4.5}

## C13H15N5O4S (±1 kcal/mol)

{"isomer": "CC(C)n1cnc(N(C)C(=O)Oc2cnc(S)cc2C(=O)O)n1", "relative_enthalpy_kcal_per_mol": 0.0}
{"isomer": "NNc1ncc(CO)c(S(N)(=O)=O)c1NC(=O)c1ccccc1", "relative_enthalpy_kcal_per_mol": 26.9}
{"isomer": "CN(C)c1cc(Oc2cnccn2)c(S(N)(=O)=O)cc1/C=N/O", "relative_enthalpy_kcal_per_mol": 76.9}
{"isomer": "CC#Cc1nc(C(C)(C)CC(C)=O)c(S(=O)(=O)c2nnn[nH]2)o1", "relative_enthalpy_kcal_per_mol": 106.9}
{"isomer": "NN/C(=N/O)[C@@H]1C[C@](C#CC(=O)O)(Sc2cncnc2)CCO1", "relative_enthalpy_kcal_per_mol": 110.4}
{"isomer": "CCOc1cc(/C(CC)=N/c2nnsn2)cc(CO)c1[N+](=O)[O-]", "relative_enthalpy_kcal_per_mol": 115.0}

## C8H7BrO2 (±0.5 kcal/mol)

{"isomer": "O=C(O)c1ccccc1CBr", "relative_enthalpy_kcal_per_mol": 0.0}
{"isomer": "O=C[C@@H](/C=C\\Br)c1ccco1", "relative_enthalpy_kcal_per_mol": 54.0}

## C11H19N3O3S2 (±0.3 kcal/mol)

{"isomer": "CN[C@@H]1N[C@@]2(SC)C[C@@H](S(C)(=O)=O)[C@H](C)[C@@]2(C#N)O1", "relative_enthalpy_kcal_per_mol": 0.0}
{"isomer": "CN[C@@H]1N[C@@]2(SC)C[C@@H](S(C)(=O)=O)[C@@H](C)[C@@]2(C#N)O1", "relative_enthalpy_kcal_per_mol": 3.0}
{"isomer": "CN[C@@H]1N[C@@]2(SC)C[C@@H](S(C)(=O)=O)[C@@H](C)[C@]2(C#N)O1", "relative_enthalpy_kcal_per_mol": 20.6}
{"isomer": "CN[C@@H]1N[C@]2(SC)C[C@@H](S(C)(=O)=O)[C@@H](C)[C@@]2(C#N)O1", "relative_enthalpy_kcal_per_mol": 22.3}

## C15H23N3O2S2 (±0.3 kcal/mol)

{"isomer": "C[C@@H](c1ccncc1S(N)(=O)=O)[C@H]1NC[C@@H]2CCCC[C@H]2S1", "relative_enthalpy_kcal_per_mol": 0.0}
{"isomer": "C[C@@H](c1ccncc1S(N)(=O)=O)[C@@H]1NC[C@H]2CCCC[C@@H]2S1", "relative_enthalpy_kcal_per_mol": 0.3}
{"isomer": "C[C@@H](c1ccncc1S(N)(=O)=O)[C@@H]1NC[C@@H]2CCCC[C@@H]2S1", "relative_enthalpy_kcal_per_mol": 1.4}
{"isomer": "C[C@@H](c1ccncc1S(N)(=O)=O)[C@@H]1NC[C@@H]2CCCC[C@H]2S1", "relative_enthalpy_kcal_per_mol": 3.9}